## Isomers (calculated, gas phase, 298.15 K)

### C9H15NO3 (±0.01 eV)

{"isomer": "CC(=O)N[C@@H]1CCC[C@H]1OC(C)=O", "enthalpy_above_the_lowest_of_these_ev": 0.000}
{"isomer": "CC(=O)N[C@@H]1CCC[C@@H]1OC(C)=O", "enthalpy_above_the_lowest_of_these_ev": 0.020}

### C11H15ClO2S (±0.03 eV)

{"isomer": "Cc1ccc([C@@H](Cl)CCS(C)(=O)=O)cc1", "enthalpy_above_the_lowest_of_these_ev": 0.000}
{"isomer": "CC(C)(C)CS(=O)(=O)c1ccccc1Cl", "enthalpy_above_the_lowest_of_these_ev": 0.327}
{"isomer": "COC(Cc1ccc(Cl)cc1)(OC)SC", "enthalpy_above_the_lowest_of_these_ev": 0.864}
{"isomer": "COc1ccc([C@@H](Cl)CC[S@@](C)=O)cc1", "enthalpy_above_the_lowest_of_these_ev": 1.038}

### C19H17NOS (±0.014 eV)

{"isomer": "O[C@@H](c1ccccc1)c1cccc2c1[C@@H](Cc1cscn1)C2", "enthalpy_above_the_lowest_of_these_ev": 0.000}
{"isomer": "O[C@@H](c1ccccc1)c1cccc2c1[C@H](Cc1cscn1)C2", "enthalpy_above_the_lowest_of_these_ev": 0.031}

### C11H22O3 (±0.01 eV)

{"isomer": "CCO[C@@H]1C[C@@H](CCO)CCCCO1", "enthalpy_above_the_lowest_of_these_ev": 0.000}
{"isomer": "CCO[C@@H]1C[C@H](CCO)CCCCO1", "enthalpy_above_the_lowest_of_these_ev": 0.064}